Vibrations (computed, gas phase, harmonic)

**CCNC(=O)[C@@H](N)[C@H]1CO1, C6H12N2O2**

Frequencies (harmonic, cm-1): 39, 53, 63, 84, 174, 200, 256, 274, 317, 329, 335, 434, 450, 562, 618, 688, 728, 786, 852, 872, 902, 918, 954, 965, 1072, 1096, 1105, 1126, 1141, 1159, 1176, 1186, 1237, 1277, 1290, 1335, 1339, 1359, 1398, 1418, 1461, 1488, 1501, 1512, 1538, 1568, 1664, 1742, 3042, 3042, 3068, 3111, 3125, 3126, 3133, 3136, 3224, 3501, 3583, 3602
Zero-point energy: 5.129 eV
Entropy at 298.15 K (vibrations below 60 cm^-1 counted as 60): 436.9 J/(mol K)
Rotational constants (GHz): 2.373, 0.752, 0.683

**CCNC(=O)[C@@H](N)C=O, C5H10N2O2**

Frequencies (harmonic, cm-1): 50, 56, 93, 133, 183, 241, 272, 291, 328, 338, 433, 494, 593, 649, 721, 744, 785, 848, 898, 912, 975, 1011, 1107, 1137, 1154, 1187, 1201, 1268, 1282, 1345, 1377, 1394, 1397, 1418, 1488, 1500, 1514, 1568, 1651, 1738, 1776, 3015, 3030, 3045, 3068, 3112, 3126, 3139, 3495, 3593, 3611
Zero-point energy: 4.326 eV
Entropy at 298.15 K (vibrations below 60 cm^-1 counted as 60): 414.7 J/(mol K)
Rotational constants (GHz): 2.783, 0.925, 0.892

**CCNC(=O)[C@@H](N)CC, C6H14N2O**

Frequencies (harmonic, cm-1): 38, 56, 88, 111, 181, 210, 230, 266, 270, 332, 348, 426, 510, 522, 569, 637, 749, 772, 819, 839, 898, 913, 956, 1015, 1059, 1086, 1117, 1143, 1161, 1185, 1214, 1259, 1296, 1330, 1345, 1380, 1396, 1415, 1417, 1421, 1482, 1486, 1500, 1507, 1513, 1516, 1563, 1661, 1732, 3034, 3041, 3042, 3055, 3065, 3096, 3109, 3115, 3122, 3124, 3136, 3506, 3593, 3615
Zero-point energy: 5.616 eV
Entropy at 298.15 K (vibrations below 60 cm^-1 counted as 60): 429.4 J/(mol K)
Rotational constants (GHz): 2.502, 0.989, 0.908

**CCNC(=O)[C@@H](N)CC(=O)O, C6H12N2O3**

Frequencies (harmonic, cm-1): 28, 38, 74, 92, 126, 180, 216, 253, 266, 307, 349, 409, 458, 483, 512, 568, 601, 693, 736, 775, 790, 819, 870, 906, 914, 929, 946, 1052, 1101, 1106, 1136, 1180, 1188, 1228, 1260, 1293, 1308, 1339, 1370, 1397, 1414, 1421, 1430, 1483, 1493, 1502, 1511, 1587, 1676, 1705, 1821, 3044, 3053, 3072, 3083, 3116, 3129, 3140, 3144, 3488, 3553, 3581, 3582
Zero-point energy: 5.289 eV
Entropy at 298.15 K (vibrations below 60 cm^-1 counted as 60): 451.3 J/(mol K)
Rotational constants (GHz): 1.712, 0.705, 0.640

**CCNC(=O)[C@@H](N)CO, C5H12N2O2**

Frequencies (harmonic, cm-1): 42, 63, 84, 124, 187, 228, 262, 302, 339, 354, 414, 501, 512, 578, 601, 662, 760, 823, 865, 906, 923, 942, 1002, 1084, 1112, 1122, 1143, 1184, 1191, 1248, 1260, 1331, 1346, 1395, 1400, 1404, 1418, 1430, 1488, 1498, 1500, 1512, 1573, 1662, 1723, 3043, 3044, 3058, 3069, 3109, 3112, 3125, 3138, 3487, 3580, 3601, 3798
Zero-point energy: 5.001 eV
Entropy at 298.15 K (vibrations below 60 cm^-1 counted as 60): 419.3 J/(mol K)
Rotational constants (GHz): 2.681, 0.994, 0.898

**CCNC(=O)[C@@H](N)OC, C5H12N2O2**

Frequencies (harmonic, cm-1): 33, 54, 81, 114, 161, 184, 221, 235, 287, 319, 348, 442, 481, 519, 566, 644, 763, 819, 895, 914, 938, 1008, 1089, 1113, 1142, 1159, 1184, 1188, 1224, 1258, 1285, 1342, 1371, 1398, 1416, 1418, 1478, 1487, 1496, 1501, 1512, 1526, 1573, 1657, 1740, 3007, 3021, 3043, 3068, 3107, 3112, 3125, 3138, 3156, 3495, 3584, 3642
Zero-point energy: 4.964 eV
Entropy at 298.15 K (vibrations below 60 cm^-1 counted as 60): 431.5 J/(mol K)
Rotational constants (GHz): 2.912, 0.925, 0.765